Calculated deprotonation enthalpies (isolated molecules, 298.15 K, machine-learned potential, ±0.02 eV)

CCC(OC(C)=O)C(=O)NCOC

ion formed: atom; deprotonation enthalpy (eV)
- CCC(OC(C)=O)C(=O)[N-]COC: N; 15.173
- [CH2-]C(=O)OC(CC)C(=O)NCOC: C; 15.441
- CC[C-](OC(C)=O)C(=O)NCOC: C; 16.000

C#Cc1cccc2ccc(N(C)C)cc12

- [C-]#Cc1cccc2ccc(N(C)C)cc12: C; 15.966

CN(CC(F)(F)F)C(=O)Cc1ccncc1

- CN(CC(F)(F)F)C(=O)[CH-]c1ccncc1: C; 14.835

NC(=O)c1ccc(C(N)=O)[nH]1

- NC(=O)c1ccc(C(N)=O)[n-]1: N; 14.423
- [NH-]C(=O)c1ccc(C(N)=O)[nH]1: N; 15.148

COCCC(C)NC(C)=O

- COCCC(C)[N-]C(C)=O: N; 15.532
- [CH2-]C(=O)NC(C)CCOC: C; 16.365

COCC1CNC1=O

- COCC1C[N-]C1=O: N; 15.453
- COC[C-]1CNC1=O: C; 15.974

CC(C)c1csc(N)n1

- CC(C)c1csc([NH-])n1: N; 15.330

C[SiH2]CC#N

- C[SiH2][CH-]C#N: C; 15.467